**Reaction thermochemistry (calculated, isolated molecules, 298.15 K, ±0.6 to 1.2 kcal/mol)**

{"reaction": "CS(=O)(=O)C1(F)CNC(Cl)(OC(=O)c2noc(C(F)F)n2)C1C#N + C ⇌ C#N + CC1C(Cl)(OC(=O)c2noc(C(F)F)n2)NCC1(F)S(C)(=O)=O", "type": "exchange of groups with methane", "reaction_enthalpy_kcal_per_mol": 3.2, "gibbs_energy_of_reaction_kcal_per_mol": 3.0}
{"reaction": "CS(=O)(=O)C1(F)CNC(Cl)(OC(=O)c2noc(C(F)F)n2)C1C#N + C ⇌ CS(=O)(=O)C1(F)CNC(Cl)(OC=O)C1C#N + Cc1noc(C(F)F)n1", "type": "exchange of groups with methane", "reaction_enthalpy_kcal_per_mol": 0.1, "gibbs_energy_of_reaction_kcal_per_mol": -2.8}
{"reaction": "CS(=O)(=O)C1(F)CNC(Cl)(OC(=O)c2noc(C(F)F)n2)C1C#N + ClCl ⇌ N#CC1C(Cl)(OC(=O)c2noc(C(F)F)n2)NCC1(F)S(=O)(=O)CCl + Cl", "type": "chlorination of a saturated carbon", "reaction_enthalpy_kcal_per_mol": -16.7, "gibbs_energy_of_reaction_kcal_per_mol": -15.5}
{"reaction": "CS(=O)(=O)C1(F)CNC(Cl)(OC(=O)c2noc(C(F)F)n2)C1C#N ⇌ CS(=O)(=O)C1(F)CNC(OC(=O)c2noc(C(F)F)n2)=C1C#N + Cl", "type": "loss of hydrogen chloride", "reaction_enthalpy_kcal_per_mol": 7.3, "gibbs_energy_of_reaction_kcal_per_mol": -4.3}
{"reaction": "CS(=O)(=O)C1(NC(=O)c2ccc(NN)cn2)CCCSC1 + ClCl ⇌ CS(=O)(=O)C1(NC(=O)c2ccc(NN)cn2)CCCSC1Cl + Cl", "type": "chlorination of a saturated carbon", "reaction_enthalpy_kcal_per_mol": -28.1, "gibbs_energy_of_reaction_kcal_per_mol": -26.8}
{"reaction": "CS(=O)(=O)C1(NC(=O)c2ccc(NN)cn2)CCCSC1 + ClCl ⇌ CS(=O)(=O)C1(NC(=O)c2ncc(NN)cc2Cl)CCCSC1 + Cl", "type": "chlorination of the aromatic ring", "reaction_enthalpy_kcal_per_mol": -27.2, "gibbs_energy_of_reaction_kcal_per_mol": -26.5}
{"reaction": "CS(=O)(=O)C1(O)CCC1 + ClCl ⇌ O=S(=O)(CCl)C1(O)CCC1 + Cl", "type": "chlorination of a saturated carbon", "reaction_enthalpy_kcal_per_mol": -21.4, "gibbs_energy_of_reaction_kcal_per_mol": -21.0}
{"reaction": "CS(=O)(=O)C1(O)CCC1 + [H][H] ⇌ CCCC(O)S(C)(=O)=O", "type": "opening of the four-membered ring with hydrogen", "reaction_enthalpy_kcal_per_mol": -30.1, "gibbs_energy_of_reaction_kcal_per_mol": -23.4}
{"reaction": "CS(=O)(=O)C1(O)CCC1 + ClCl ⇌ CS(=O)(=O)C1(O)CCC1Cl + Cl", "type": "chlorination of a saturated carbon", "reaction_enthalpy_kcal_per_mol": -29.3, "gibbs_energy_of_reaction_kcal_per_mol": -29.0}
{"reaction": "CS(=O)(=O)C1(O)CCC1 + [H][H] ⇌ CCC(C)(O)S(C)(=O)=O", "type": "opening of the four-membered ring with hydrogen", "reaction_enthalpy_kcal_per_mol": -34.4, "gibbs_energy_of_reaction_kcal_per_mol": -27.0}
{"reaction": "CS(=O)(=O)C1(S(=O)(=O)Nc2ccccn2)CCSC1 + ClCl ⇌ CS(=O)(=O)C1(S(=O)(=O)Nc2ccc(Cl)cn2)CCSC1 + Cl", "type": "chlorination of the aromatic ring", "reaction_enthalpy_kcal_per_mol": -31.5, "gibbs_energy_of_reaction_kcal_per_mol": -30.9}
{"reaction": "CS(=O)(=O)C1(S(=O)(=O)Nc2ccccn2)CCSC1 + ClCl ⇌ CS(=O)(=O)C1(S(=O)(=O)Nc2ccccn2)CSCC1Cl + Cl", "type": "chlorination of a saturated carbon", "reaction_enthalpy_kcal_per_mol": -26.0, "gibbs_energy_of_reaction_kcal_per_mol": -24.8}
{"reaction": "CS(=O)(=O)C1(S(=O)(=O)Nc2ccccn2)CCSC1 + O[N+](=O)[O-] ⇌ CS(=O)(=O)C1(S(=O)(=O)Nc2cccc([N+](=O)[O-])n2)CCSC1 + O", "type": "nitration of the aromatic ring with nitric acid", "reaction_enthalpy_kcal_per_mol": -30.4, "gibbs_energy_of_reaction_kcal_per_mol": -28.6}
{"reaction": "CS(=O)(=O)C1(S(=O)(=O)Nc2ccccn2)CCSC1 + ClCl ⇌ CS(=O)(=O)C1(S(=O)(=O)Nc2cc(Cl)ccn2)CCSC1 + Cl", "type": "chlorination of the aromatic ring", "reaction_enthalpy_kcal_per_mol": -32.0, "gibbs_energy_of_reaction_kcal_per_mol": -31.1}
{"reaction": "CS(=O)(=O)C1([N+](=O)[O-])CNCS1 + ClCl ⇌ CS(=O)(=O)C1([N+](=O)[O-])CNC(Cl)S1 + Cl", "type": "chlorination of a saturated carbon", "reaction_enthalpy_kcal_per_mol": -26.4, "gibbs_energy_of_reaction_kcal_per_mol": -25.9}
{"reaction": "CS(=O)(=O)C1([N+](=O)[O-])CNCS1 + 3 [H][H] ⇌ CS(=O)(=O)C1(N)CNCS1 + 2 O", "type": "reduction of the nitro group with hydrogen", "reaction_enthalpy_kcal_per_mol": -114.1, "gibbs_energy_of_reaction_kcal_per_mol": -110.8}
{"reaction": "CS(=O)(=O)C1([N+](=O)[O-])CNCS1 + ClCl ⇌ CS(=O)(=O)C1([N+](=O)[O-])SCNC1Cl + Cl", "type": "chlorination of a saturated carbon", "reaction_enthalpy_kcal_per_mol": -23.3, "gibbs_energy_of_reaction_kcal_per_mol": -22.3}
{"reaction": "CS(=O)(=O)C1([N+](=O)[O-])CNCS1 + OO ⇌ CS(=O)(=O)C1([N+](=O)[O-])CNCS1=O + O", "type": "oxidation of the sulfur atom with hydrogen peroxide", "reaction_enthalpy_kcal_per_mol": -43.7, "gibbs_energy_of_reaction_kcal_per_mol": -42.4}
{"reaction": "CS(=O)(=O)C12CCCCCC13CCSCC3CCCO2 + ClCl ⇌ CS(=O)(=O)C12OCCCC3CSCCC31CCCCC2Cl + Cl", "type": "chlorination of a saturated carbon", "reaction_enthalpy_kcal_per_mol": -18.2, "gibbs_energy_of_reaction_kcal_per_mol": -17.1}
{"reaction": "CS(=O)(=O)C12CCCCCC13CCSCC3CCCO2 + OO ⇌ CS(=O)(=O)C12CCCCCC13CCS(=O)CC3CCCO2 + O", "type": "oxidation of the sulfur atom with hydrogen peroxide", "reaction_enthalpy_kcal_per_mol": -49.8, "gibbs_energy_of_reaction_kcal_per_mol": -48.2}
{"reaction": "CS(=O)(=O)C12CCCCCC13CCSCC3CCCO2 + ClCl ⇌ CS(=O)(=O)C12CCC(Cl)CCC13CCSCC3CCCO2 + Cl", "type": "chlorination of a saturated carbon", "reaction_enthalpy_kcal_per_mol": -29.7, "gibbs_energy_of_reaction_kcal_per_mol": -29.0}
{"reaction": "CS(=O)(=O)C12SCNC1(S(N)(=O)=O)CCC2C#N + ClCl ⇌ N#CC1CCC2(S(N)(=O)=O)NCSC12S(=O)(=O)CCl + Cl", "type": "chlorination of a saturated carbon", "reaction_enthalpy_kcal_per_mol": -18.3, "gibbs_energy_of_reaction_kcal_per_mol": -17.4}
{"reaction": "CS(=O)(=O)C12SCNC1(S(N)(=O)=O)CCC2C#N + O ⇌ CS(=O)(=O)C12SCNC1(S(N)(=O)=O)CCC2C(N)=O", "type": "addition of water to the C≡N bond", "reaction_enthalpy_kcal_per_mol": -19.2, "gibbs_energy_of_reaction_kcal_per_mol": -7.8}
{"reaction": "CS(=O)(=O)C12SCNC1(S(N)(=O)=O)CCC2C#N + C ⇌ C#N + CC1CCC2(S(N)(=O)=O)NCSC12S(C)(=O)=O", "type": "exchange of groups with methane", "reaction_enthalpy_kcal_per_mol": 8.8, "gibbs_energy_of_reaction_kcal_per_mol": 8.3}
{"reaction": "CS(=O)(=O)C12SCNC1(S(N)(=O)=O)CCC2C#N + OO ⇌ CS(=O)(=O)C12C(C#N)CCC1(S(N)(=O)=O)NCS2=O + O", "type": "oxidation of the sulfur atom with hydrogen peroxide", "reaction_enthalpy_kcal_per_mol": -44.4, "gibbs_energy_of_reaction_kcal_per_mol": -43.3}
{"reaction": "CS(=O)(=O)C1C(C(F)(F)F)C1(F)C(F)F + ClCl ⇌ O=S(=O)(CCl)C1C(C(F)(F)F)C1(F)C(F)F + Cl", "type": "chlorination of a saturated carbon", "reaction_enthalpy_kcal_per_mol": -21.1, "gibbs_energy_of_reaction_kcal_per_mol": -20.4}
{"reaction": "CS(=O)(=O)C1C(C(F)(F)F)C1(F)C(F)F + [H][H] ⇌ CS(=O)(=O)CC(C(F)C(F)F)C(F)(F)F", "type": "opening of the three-membered ring with hydrogen", "reaction_enthalpy_kcal_per_mol": -39.2, "gibbs_energy_of_reaction_kcal_per_mol": -30.9}
{"reaction": "CS(=O)(=O)C1C(C(F)(F)F)C1(F)C(F)F + C ⇌ CC1(F)C(C(F)(F)F)C1S(C)(=O)=O + FCF", "type": "exchange of groups with methane", "reaction_enthalpy_kcal_per_mol": 0.4, "gibbs_energy_of_reaction_kcal_per_mol": -1.6}
{"reaction": "CS(=O)(=O)C1C(C(F)(F)F)C1(F)C(F)F + C ⇌ CC1C(S(C)(=O)=O)C1(F)C(F)F + FC(F)F", "type": "exchange of groups with methane", "reaction_enthalpy_kcal_per_mol": 0.8, "gibbs_energy_of_reaction_kcal_per_mol": -1.2}